Bond dissociation enthalpy by substituent, calculated (gas phase, 298.15 K, ±1.9 kJ/mol):

substituent: molecule | product | bond dissociation enthalpy (kJ/mol)
H: C=CCCC(=N)OC | [CH2]OC(=N)CCC=C + [H] | 414.7
dimethylamino: C=CCCC(=N)OCN(C)C | C=CCCC(=N)O[CH]N(C)C + [H] | 404.6
carboxy: C=CCCC(=N)OCC(=O)O | C=CCCC(=N)O[CH]C(=O)O + [H] | 383.4
trimethylsilyl: C=CCCC(=N)OC[Si](C)(C)C | C=CCCC(=N)O[CH][Si](C)(C)C + [H] | 390.0
cyanomethyl: C=CCCC(=N)OCCC#N | C=CCCC(=N)O[CH]CC#N + [H] | 413.0
methoxy: C=CCCC(=N)OCOC | C=CCCC(=N)O[CH]OC + [H] | 410.3

H: CC(O)(O)Br | [CH2]C(O)(O)Br + [H] | 425.4
propargyl: C#CCCC(O)(O)Br | C#CC[CH]C(O)(O)Br + [H] | 420.4
4-nitrophenyl: O=[N+]([O-])c1ccc(CC(O)(O)Br)cc1 | O=[N+]([O-])c1ccc([CH]C(O)(O)Br)cc1 + [H] | 386.9
2-thienyl: OC(O)(Br)Cc1cccs1 | OC(O)(Br)[CH]c1cccs1 + [H] | 372.0
phenoxy: OC(O)(Br)COc1ccccc1 | OC(O)(Br)[CH]Oc1ccccc1 + [H] | 397.7
chloromethyl: OC(O)(Br)CCCl | OC(O)(Br)[CH]CCl + [H] | 418.5

amino: CCc1cccc2cc(N)[nH]c12 | CCc1c[c]cc2cc(N)[nH]c12 + [H] | 471.7
hydroxy: CCc1cccc2cc(O)[nH]c12 | CCc1c[c]cc2cc(O)[nH]c12 + [H] | 471.9
tert-butyl: CCc1cccc2cc(C(C)(C)C)[nH]c12 | CCc1c[c]cc2cc(C(C)(C)C)[nH]c12 + [H] | 472.0
fluoro: CCc1cccc2cc(F)[nH]c12 | CCc1c[c]cc2cc(F)[nH]c12 + [H] | 472.4
carboxy: CCc1cccc2cc(C(=O)O)[nH]c12 | CCc1c[c]cc2cc(C(=O)O)[nH]c12 + [H] | 473.0
vinyl: C=Cc1cc2cccc(CC)c2[nH]1 | C=Cc1cc2c[c]cc(CC)c2[nH]1 + [H] | 472.5
aminomethyl: CCc1cccc2cc(CN)[nH]c12 | CCc1c[c]cc2cc(CN)[nH]c12 + [H] | 471.8
methyl: CCc1cccc2cc(C)[nH]c12 | CCc1c[c]cc2cc(C)[nH]c12 + [H] | 472.1
methoxycarbonyl: CCc1cccc2cc(C(=O)OC)[nH]c12 | CCc1c[c]cc2cc(C(=O)OC)[nH]c12 + [H] | 472.7
dimethylamino: CCc1cccc2cc(N(C)C)[nH]c12 | CCc1c[c]cc2cc(N(C)C)[nH]c12 + [H] | 471.6
methylthio: CCc1cccc2cc(SC)[nH]c12 | CCc1c[c]cc2cc(SC)[nH]c12 + [H] | 472.5
cyclopropyl: CCc1cccc2cc(C3CC3)[nH]c12 | CCc1c[c]cc2cc(C3CC3)[nH]c12 + [H] | 472.0
ethyl: CCc1cc2cccc(CC)c2[nH]1 | CCc1cc2c[c]cc(CC)c2[nH]1 + [H] | 472.1
isopropyl: CCc1cccc2cc(C(C)C)[nH]c12 | CCc1c[c]cc2cc(C(C)C)[nH]c12 + [H] | 472.0
acetoxy: CCc1cccc2cc(OC(C)=O)[nH]c12 | CCc1c[c]cc2cc(OC(C)=O)[nH]c12 + [H] | 472.1
carbamoyl: CCc1cccc2cc(C(N)=O)[nH]c12 | CCc1c[c]cc2cc(C(N)=O)[nH]c12 + [H] | 472.7
cyano: CCc1cccc2cc(C#N)[nH]c12 | CCc1c[c]cc2cc(C#N)[nH]c12 + [H] | 473.6
acetamido: CCc1cccc2cc(NC(C)=O)[nH]c12 | CCc1c[c]cc2cc(NC(C)=O)[nH]c12 + [H] | 471.7
H: CCc1cccc2cc[nH]c12 | CCc1c[c]cc2cc[nH]c12 + [H] | 472.3
benzyl: CCc1cccc2cc(Cc3ccccc3)[nH]c12 | CCc1c[c]cc2cc(Cc3ccccc3)[nH]c12 + [H] | 472.0